Conformers, calculated (isolated molecules, atoms numbered as in the SMILES, hydrogens last, ±0.1 kcal/mol):

FC(F)(F)O[C@@H]1CC[C@@H]2OCCC[C@H]21:

conformer  shape                                                                           relative energy (kcal/mol)
1          F1-C2-O5-C6 175°; C2-O5-C6-C7 -90°; C8 on C9 equatorial; C6 on C14 equatorial   0.00
2          F1-C2-O5-C6 -79°; C2-O5-C6-C7 -178°; C8 on C9 equatorial; C6 on C14 equatorial  1.18
3          F1-C2-O5-C6 -46°; C2-O5-C6-C7 83°; C8 on C9 equatorial; C6 on C14 equatorial    2.76
4          F1-C2-O5-C6 -65°; C2-O5-C6-C7 -90°                                              5.96

FC(F)(F)O[C@@H]1CC[C@H]2OCCC[C@H]21:

conformer  shape                                                                      relative energy (kcal/mol)
1          F1-C2-O5-C6 176°; C2-O5-C6-C7 -94°; C8 on C9 equatorial; C6 on C14 axial   0.00
2          F1-C2-O5-C6 -70°; C2-O5-C6-C7 -168°; C8 on C9 equatorial; C6 on C14 axial  0.90
3          F1-C2-O5-C6 -43°; C2-O5-C6-C7 82°; C8 on C9 equatorial; C6 on C14 axial    3.16
4          F1-C2-O5-C6 -63°; C2-O5-C6-C7 -100°; C8 on C9 axial; C6 on C14 equatorial  3.23
5          F1-C2-O5-C6 63°; C2-O5-C6-C7 -146°; C8 on C9 axial; C6 on C14 equatorial   3.23